Isomers (computed, isolated molecules, 298.15 K)

**C14H23F3N3O2PS (±0.015 eV)**

isomer: enthalpy above the lowest of these (eV)
CN[C@H]1[C@H](Cc2sncc2P(C)C)[C@@H](OC(F)(F)F)CC[C@H]1NO: 0.071
CN[C@H]1[C@H](Cc2sncc2P(C)C)[C@H](OC(F)(F)F)CC[C@H]1NO: 0.070
CN[C@H]1[C@H](Cc2sncc2P(C)C)[C@H](OC(F)(F)F)CC[C@@H]1NO: 0.059
CN[C@H]1[C@@H](Cc2sncc2P(C)C)[C@H](OC(F)(F)F)CC[C@H]1NO: 0.000

**C10H11N (±0.02 eV)**

C#CC/C(=C/CC#N)C1CC1: 2.963
C#Cc1cccc(N(C)C)c1: 1.600
C#CCc1ccc(CN)cc1: 1.345
C#Cc1ncccc1C(C)C: 1.240
Nc1ccc(C2=CCC2)cc1: 0.672
C=Cc1cccc2c1NCC2: 0.000

**C8H10ClNS (±0.009 eV)**

CN(/C=C\c1cccs1)CCl: 0.185
CN(/C=C/c1cccs1)CCl: 0.000

**C7H17NO2Si (±0.009 eV)**

COC/C(C[Si](C)(C)C)=N\O: 0.072
COC/C(C[Si](C)(C)C)=N/O: 0.000

**C5H9N5O4S (±0.011 eV)**

N[C@H]1COC[C@@H]1S(=O)(=O)Nc1nnno1: 0.012
N[C@H]1COC[C@H]1S(=O)(=O)Nc1nnno1: 0.000

**C12H14N4O3S2 (±0.013 eV)**

NS(=O)(=O)[C@H]1C[C@H](CSc2cccnc2)Nc2ocnc21: 0.002
NS(=O)(=O)[C@H]1C[C@@H](CSc2cccnc2)Nc2ocnc21: 0.000

**C7H15BrOS (±0.009 eV)**

CC(C)CC[C@H](Br)[S@](C)=O: 0.026
CC(C)CC[C@H](Br)[S@@](C)=O: 0.000

**C7H14O2S (±0.009 eV)**

O[C@H](S)[C@H](O)C1CCCC1: 0.035
O[C@@H](C1CCCC1)[C@H](O)S: 0.000